Effects of one substituent (computed, isolated molecules, 298.15 K, from a machine-learned potential, ±3 kJ/mol):

Bond dissociation enthalpy

substituent,molecule,product,bond dissociation enthalpy (kJ/mol)
formyl,CC(CCC=O)c1ccccc1,CC(C[CH]C=O)c1ccccc1 + [H],381
amino,CC(CCN)c1ccccc1,CC(C[CH]N)c1ccccc1 + [H],386
dimethylamino,CC(CCN(C)C)c1ccccc1,CC(C[CH]N(C)C)c1ccccc1 + [H],389
mercapto,CC(CCS)c1ccccc1,CC(C[CH]S)c1ccccc1 + [H],394
methoxycarbonyl,COC(=O)CCC(C)c1ccccc1,COC(=O)[CH]CC(C)c1ccccc1 + [H],395
hydroxy,CC(CCO)c1ccccc1,CC(C[CH]O)c1ccccc1 + [H],395
carboxy,CC(CCC(=O)O)c1ccccc1,CC(C[CH]C(=O)O)c1ccccc1 + [H],397
methoxy,COCCC(C)c1ccccc1,CO[CH]CC(C)c1ccccc1 + [H],399
acetoxy,CC(=O)OCCC(C)c1ccccc1,CC(=O)O[CH]CC(C)c1ccccc1 + [H],409
methyl,CCCC(C)c1ccccc1,C[CH]CC(C)c1ccccc1 + [H],413
aminomethyl,CC(CCCN)c1ccccc1,CC(C[CH]CN)c1ccccc1 + [H],414
trifluoromethyl,CC(CCC(F)(F)F)c1ccccc1,CC(C[CH]C(F)(F)F)c1ccccc1 + [H],428

Hydrogenation of the C#C bond to C=C with [H][H]

substituent,molecule,product,reaction enthalpy (kJ/mol)
fluoro,C=CCC#CCF,C=CCC=CCF,-175
trifluoromethyl,C=CCC#CCC(F)(F)F,C=CCC=CCC(F)(F)F,-170
acetamido,C=CCC#CCNC(C)=O,C=CCC=CCNC(C)=O,-169
methylsulfinyl,C=CCC#CCS(C)=O,C=CCC=CCS(C)=O,-166
amino,C=CCC#CCN,C=CCC=CCN,-165
phenyl,C=CCC#CCc1ccccc1,C=CCC=CCc1ccccc1,-164
benzyl,C=CCC#CCCc1ccccc1,C=CCC=CCCc1ccccc1,-163
fluoromethyl,C=CCC#CCCF,C=CCC=CCCF,-163
H,C=CCC#CC,C=CCC=CC,-161
carbamoyl,C=CCC#CCC(N)=O,C=CCC=CCC(N)=O,-161
aminomethyl,C=CCC#CCCN,C=CCC=CCCN,-160
tert-butyl,C=CCC#CCC(C)(C)C,C=CCC=CCC(C)(C)C,-158

Proton affinity

substituent,molecule,product,proton affinity (kJ/mol)
H,COC(=O)c1cccc(C(F)(F)F)c1,C[OH+]C(=O)c1cccc(C(F)(F)F)c1,730
ethynyl,C#CCOC(=O)c1cccc(C(F)(F)F)c1,C#CC[OH+]C(=O)c1cccc(C(F)(F)F)c1,732
hydroxy,O=C(OCO)c1cccc(C(F)(F)F)c1,O=C([OH+]CO)c1cccc(C(F)(F)F)c1,737
methylsulfonyl,CS(=O)(=O)COC(=O)c1cccc(C(F)(F)F)c1,CS(=O)(=O)C[OH+]C(=O)c1cccc(C(F)(F)F)c1,741
methyl,CCOC(=O)c1cccc(C(F)(F)F)c1,CC[OH+]C(=O)c1cccc(C(F)(F)F)c1,745
ethyl,CCCOC(=O)c1cccc(C(F)(F)F)c1,CCC[OH+]C(=O)c1cccc(C(F)(F)F)c1,751
vinyl,C=CCOC(=O)c1cccc(C(F)(F)F)c1,C=CC[OH+]C(=O)c1cccc(C(F)(F)F)c1,751
formyl,O=CCOC(=O)c1cccc(C(F)(F)F)c1,O=CC[OH+]C(=O)c1cccc(C(F)(F)F)c1,758
tert-butyl,CC(C)(C)COC(=O)c1cccc(C(F)(F)F)c1,CC(C)(C)C[OH+]C(=O)c1cccc(C(F)(F)F)c1,759
carboxy,O=C(O)COC(=O)c1cccc(C(F)(F)F)c1,O=C(O)C[OH+]C(=O)c1cccc(C(F)(F)F)c1,760
hydroxymethyl,O=C(OCCO)c1cccc(C(F)(F)F)c1,O=C([OH+]CCO)c1cccc(C(F)(F)F)c1,766
acetyl,CC(=O)COC(=O)c1cccc(C(F)(F)F)c1,CC(=O)C[OH+]C(=O)c1cccc(C(F)(F)F)c1,784